Geometry and vibrations, computed (isolated molecules, Å, at the energy minimum)

**NN(C(=O)CC(=O)Oc1cc[nH]n1)c1cc(O)cc2[nH]nnc12, C12H11N7O4**

34
NN(C(=O)CC(=O)Oc1cc[nH]n1)c1cc(O)cc2[nH]nnc12 C12H11N7O4
N 0.2713 -1.1715 -0.2514
C 0.0163 -1.2603 4.0328
C 0.1616 2.2227 -2.2376
H -2.7673 -2.2374 4.3070
N -1.3727 3.5856 -1.8310
H 2.2120 -0.5517 1.5204
N -2.1774 -2.0377 1.2966
H 2.9794 -0.3326 3.5719
H 1.1560 3.4118 -3.8420
H -2.1881 3.9454 -1.3734
N -0.8899 -0.8577 -0.9852
C -1.0453 -1.6119 3.1973
C 1.2753 -0.8442 1.9681
N -2.3025 -2.0658 3.4347
H -1.6308 -1.4865 -0.6968
O 2.5102 -1.5506 -0.4478
H 0.7214 -2.0264 -2.8803
C 1.3002 -1.2005 -2.4752
N -0.8952 2.3845 -1.4616
C 1.4378 -1.3171 -0.9681
N -2.9623 -2.3166 2.2815
O 2.2351 -0.5313 4.1443
H 2.3132 -1.2502 -2.8711
C 0.6489 0.0659 -2.9547
H -1.1688 0.0943 -0.7590
O 0.0366 0.2100 -3.9680
C 0.3820 3.3004 -3.1069
C 0.2151 -1.1959 1.1549
O 0.9103 1.0887 -2.0733
H -0.9035 5.1306 -3.2083
H -0.0281 -1.2873 5.1101
C 1.1685 -0.8821 3.3765
C -0.9761 -1.5924 1.8025
C -0.6431 4.1678 -2.8072

Harmonic vibrations (cm^-1): 20, 23, 29, 61, 71, 81, 117, 128, 136, 150, 195, 238, 260, 273, 300, 347, 349, 351, 359, 385, 412, 444, 467, 480, 488, 491, 493, 522, 571, 613, 625, 633, 637, 660, 682, 693, 698, 733, 759, 779, 823, 827, 836, 858, 868, 869, 908, 942, 968, 994, 1012, 1016, 1032, 1063, 1072, 1108, 1135, 1175, 1197, 1208, 1224, 1229, 1248, 1265, 1292, 1311, 1312, 1323, 1372, 1383, 1409, 1412, 1429, 1434, 1448, 1478, 1495, 1516, 1575, 1578, 1652, 1678, 1716, 1746, 1844, 3087, 3148, 3223, 3224, 3271, 3295, 3438, 3537, 3679, 3694, 3840
Zero-point energy: 6.786 eV
Entropy at 298.15 K (vibrations below 60 cm^-1 counted as 60): 595.4 J/(mol K)
Rotational constants (GHz): 0.416, 0.157, 0.150

**NC(=O)[C@H]1C[C@](CO)(CSc2c[nH]cn2)c2[nH]nnc2N1, C11H15N7O2S**

36
NC(=O)[C@H]1C[C@](CO)(CSc2c[nH]cn2)c2[nH]nnc2N1 C11H15N7O2S
C -2.5423 0.4155 -0.7278
H -4.0211 -0.9510 -0.2409
O 1.5118 -0.3230 2.0512
N 3.5174 -0.1402 0.0919
C 0.6390 0.6419 1.4958
C 4.8080 -0.3767 0.0256
H 2.3095 -0.3254 1.4905
N 5.2712 -0.2393 -1.2371
H -4.6617 1.3499 0.3157
H 0.1743 -2.1796 2.3566
H 0.0305 1.0468 2.3053
H -5.0555 2.6326 -0.8076
H -0.1635 -1.0594 -1.4250
O -3.0725 2.1445 -2.2856
H -1.6753 1.6230 0.8186
N -0.7350 -2.0476 1.9448
H 5.4382 -0.6469 0.8543
S 1.5032 0.6241 -1.6476
N -2.8406 -2.3122 1.6967
C 0.5140 -0.5887 -0.7146
H -0.8570 1.7411 -0.7399
C 3.1246 0.1494 -1.1993
H 1.1942 -1.3542 -0.3462
C -3.3990 1.5504 -1.2757
C -0.2896 0.0137 0.4526
C -2.4466 -1.2519 0.9545
C 4.2029 0.0836 -2.0401
N -3.2916 -0.4190 0.2148
N -1.7812 -2.7950 2.3058
H 1.2011 1.4622 1.0416
C -1.3196 1.0454 -0.0391
H 6.2203 -0.3701 -1.5351
H -2.2047 -0.1527 -1.6008
C -1.0984 -1.0638 1.0894
N -4.4968 1.8427 -0.5437
H 4.2921 0.2301 -3.0996

Harmonic vibrations (cm^-1): 33, 47, 53, 58, 76, 85, 106, 135, 177, 203, 216, 240, 250, 266, 280, 306, 335, 341, 355, 372, 403, 432, 445, 494, 547, 551, 572, 598, 633, 650, 657, 662, 690, 712, 739, 752, 757, 761, 773, 778, 824, 842, 857, 872, 926, 949, 951, 965, 1018, 1021, 1060, 1081, 1090, 1091, 1096, 1101, 1145, 1149, 1165, 1208, 1213, 1233, 1239, 1246, 1252, 1275, 1298, 1316, 1329, 1333, 1356, 1374, 1382, 1398, 1406, 1454, 1463, 1469, 1486, 1497, 1506, 1528, 1553, 1558, 1599, 1663, 1769, 3016, 3030, 3037, 3072, 3088, 3102, 3131, 3270, 3293, 3519, 3542, 3587, 3638, 3676, 3733
Zero-point energy: 7.742 eV
Entropy at 298.15 K (vibrations below 60 cm^-1 counted as 60): 585.5 J/(mol K)
Rotational constants (GHz): 0.467, 0.187, 0.145